Effects of one substituent, calculated (isolated molecules, 298.15 K, ±0.7 kcal/mol)

Bond dissociation enthalpy

{"substituent": "H", "molecule": "CC=C=Cc1ccc(N)cc1", "product": "CC=C=[C]c1ccc(N)cc1 + [H]", "bond_dissociation_enthalpy_kcal_per_mol": 85.2}
{"substituent": "fluoro", "molecule": "Nc1ccc(C=C=CCF)cc1", "product": "Nc1ccc([C]=C=CCF)cc1 + [H]", "bond_dissociation_enthalpy_kcal_per_mol": 85.2}
{"substituent": "tert-butyl", "molecule": "CC(C)(C)CC=C=Cc1ccc(N)cc1", "product": "CC(C)(C)CC=C=[C]c1ccc(N)cc1 + [H]", "bond_dissociation_enthalpy_kcal_per_mol": 85.3}
{"substituent": "cyanomethyl", "molecule": "N#CCCC=C=Cc1ccc(N)cc1", "product": "N#CCCC=C=[C]c1ccc(N)cc1 + [H]", "bond_dissociation_enthalpy_kcal_per_mol": 85.6}
{"substituent": "trifluoromethyl", "molecule": "Nc1ccc(C=C=CCC(F)(F)F)cc1", "product": "Nc1ccc([C]=C=CCC(F)(F)F)cc1 + [H]", "bond_dissociation_enthalpy_kcal_per_mol": 85.7}
{"substituent": "4-chlorophenyl", "molecule": "Nc1ccc(C=C=CCc2ccc(Cl)cc2)cc1", "product": "Nc1ccc([C]=C=CCc2ccc(Cl)cc2)cc1 + [H]", "bond_dissociation_enthalpy_kcal_per_mol": 85.8}

Hydrolysis of the C(=O)-N bond with O

{"substituent": "fluoro", "molecule": "O=C(NCF)OCc1ccccc1", "product": "NCF + O=C(O)OCc1ccccc1", "reaction_enthalpy_kcal_per_mol": 4.4}
{"substituent": "chloro", "molecule": "O=C(NCCl)OCc1ccccc1", "product": "NCCl + O=C(O)OCc1ccccc1", "reaction_enthalpy_kcal_per_mol": 4.8}
{"substituent": "cyano", "molecule": "N#CCNC(=O)OCc1ccccc1", "product": "N#CCN + O=C(O)OCc1ccccc1", "reaction_enthalpy_kcal_per_mol": 5.8}
{"substituent": "ethynyl", "molecule": "C#CCNC(=O)OCc1ccccc1", "product": "C#CCN + O=C(O)OCc1ccccc1", "reaction_enthalpy_kcal_per_mol": 6.9}
{"substituent": "nitro", "molecule": "O=C(NC[N+](=O)[O-])OCc1ccccc1", "product": "NC[N+](=O)[O-] + O=C(O)OCc1ccccc1", "reaction_enthalpy_kcal_per_mol": 7.0}
{"substituent": "carboxy", "molecule": "O=C(O)CNC(=O)OCc1ccccc1", "product": "NCC(=O)O + O=C(O)OCc1ccccc1", "reaction_enthalpy_kcal_per_mol": 7.1}
{"substituent": "methoxy", "molecule": "COCNC(=O)OCc1ccccc1", "product": "COCN + O=C(O)OCc1ccccc1", "reaction_enthalpy_kcal_per_mol": 7.7}
{"substituent": "acetoxy", "molecule": "CC(=O)OCNC(=O)OCc1ccccc1", "product": "CC(=O)OCN + O=C(O)OCc1ccccc1", "reaction_enthalpy_kcal_per_mol": 7.9}
{"substituent": "methoxycarbonyl", "molecule": "COC(=O)CNC(=O)OCc1ccccc1", "product": "COC(=O)CN + O=C(O)OCc1ccccc1", "reaction_enthalpy_kcal_per_mol": 8.0}
{"substituent": "mercapto", "molecule": "O=C(NCS)OCc1ccccc1", "product": "NCS + O=C(O)OCc1ccccc1", "reaction_enthalpy_kcal_per_mol": 8.1}
{"substituent": "hydroxymethyl", "molecule": "O=C(NCCO)OCc1ccccc1", "product": "NCCO + O=C(O)OCc1ccccc1", "reaction_enthalpy_kcal_per_mol": 8.4}
{"substituent": "formyl", "molecule": "O=CCNC(=O)OCc1ccccc1", "product": "NCC=O + O=C(O)OCc1ccccc1", "reaction_enthalpy_kcal_per_mol": 8.4}
{"substituent": "vinyl", "molecule": "C=CCNC(=O)OCc1ccccc1", "product": "C=CCN + O=C(O)OCc1ccccc1", "reaction_enthalpy_kcal_per_mol": 8.9}
{"substituent": "methylsulfonyl", "molecule": "CS(=O)(=O)CNC(=O)OCc1ccccc1", "product": "CS(=O)(=O)CN + O=C(O)OCc1ccccc1", "reaction_enthalpy_kcal_per_mol": 8.9}
{"substituent": "acetyl", "molecule": "CC(=O)CNC(=O)OCc1ccccc1", "product": "CC(=O)CN + O=C(O)OCc1ccccc1", "reaction_enthalpy_kcal_per_mol": 9.0}
{"substituent": "cyclopropyl", "molecule": "O=C(NCC1CC1)OCc1ccccc1", "product": "NCC1CC1 + O=C(O)OCc1ccccc1", "reaction_enthalpy_kcal_per_mol": 9.3}
{"substituent": "amino", "molecule": "NCNC(=O)OCc1ccccc1", "product": "NCN + O=C(O)OCc1ccccc1", "reaction_enthalpy_kcal_per_mol": 9.4}
{"substituent": "phenyl", "molecule": "O=C(NCc1ccccc1)OCc1ccccc1", "product": "NCc1ccccc1 + O=C(O)OCc1ccccc1", "reaction_enthalpy_kcal_per_mol": 9.6}
{"substituent": "isopropyl", "molecule": "CC(C)CNC(=O)OCc1ccccc1", "product": "CC(C)CN + O=C(O)OCc1ccccc1", "reaction_enthalpy_kcal_per_mol": 9.9}
{"substituent": "tert-butyl", "molecule": "CC(C)(C)CNC(=O)OCc1ccccc1", "product": "CC(C)(C)CN + O=C(O)OCc1ccccc1", "reaction_enthalpy_kcal_per_mol": 10.4}